Enthalpies of homolysis (calculated, gas phase, 298.15 K, ±2 kJ/mol):

CS(=O)(=O)c1cc(C(=O)O)ccn1

| bond | radicals formed | enthalpy of homolysis (kJ/mol) |
| --- | --- | --- |
| C-S | [CH3] (methyl radical) + O=C(O)c1ccnc([S](=O)=O)c1 | 306.8 |
| C-S | C[S](=O)=O + O=C(O)c1c[c]ncc1 | 318.2 |
| C-C | CS(=O)(=O)c1c[c]ccn1 + O=[C]O | 435.8 |
| C-O | CS(=O)(=O)c1cc([C]=O)ccn1 + [OH] (hydroxyl radical) | 464.2 |
| C-H | [CH2]S(=O)(=O)c1cc(C(=O)O)ccn1 + [H] (hydrogen atom) | 438.5 |
| C-H | CS(=O)(=O)c1[c]c(C(=O)O)ccn1 + [H] (hydrogen atom) | 490.1 |
| O-H | CS(=O)(=O)c1cc(C([O])=O)ccn1 + [H] (hydrogen atom) | 466.2 |
| C-H | CS(=O)(=O)c1cc(C(=O)O)[c]cn1 + [H] (hydrogen atom) | 483.7 |
| C-H | CS(=O)(=O)c1cc(C(=O)O)c[c]n1 + [H] (hydrogen atom) | 457.3 |

COC(=O)C(N)c1ccccc1

| bond | radicals formed | enthalpy of homolysis (kJ/mol) |
| --- | --- | --- |
| C-O | [CH3] (methyl radical) + NC(C([O])=O)c1ccccc1 | 368.0 |
| C-O | C[O] (methoxy radical) + NC([C]=O)c1ccccc1 | 420.0 |
| C-C | CO[C]=O + N[CH]c1ccccc1 | 309.0 |
| C-N | COC(=O)[CH]c1ccccc1 + [NH2] (amino radical) | 293.7 |
| C-C | COC(=O)[CH]N + [c]1ccccc1 (phenyl radical) | 345.7 |
| C-H | [CH2]OC(=O)C(N)c1ccccc1 + [H] (hydrogen atom) | 417.2 |
| C-H | COC(=O)[C](N)c1ccccc1 + [H] (hydrogen atom) | 311.6 |
| N-H | COC(=O)C([NH])c1ccccc1 + [H] (hydrogen atom) | 423.5 |
| C-H | COC(=O)C(N)c1[c]cccc1 + [H] (hydrogen atom) | 472.8 |
| C-H | COC(=O)C(N)c1c[c]ccc1 + [H] (hydrogen atom) | 471.3 |
| C-H | COC(=O)C(N)c1cc[c]cc1 + [H] (hydrogen atom) | 472.6 |

CO[SiH2]C#N

| bond | radicals formed | enthalpy of homolysis (kJ/mol) |
| --- | --- | --- |
| C-O | [CH3] (methyl radical) + N#C[SiH2][O] | 404.6 |
| O-Si | C[O] (methoxy radical) + N#C[SiH2] | 479.3 |
| C-Si | CO[SiH2] + [C]#N | 520.2 |
| C-H | [CH2]O[SiH2]C#N + [H] (hydrogen atom) | 410.6 |
| Si-H | CO[SiH]C#N + [H] (hydrogen atom) | 390.4 |

CS(=O)(=O)c1cccc(C=CCF)c1

| bond | radicals formed | enthalpy of homolysis (kJ/mol) |
| --- | --- | --- |
| C-S | [CH3] (methyl radical) + O=[S](=O)c1cccc(C=CCF)c1 | 300.4 |
| C-S | C[S](=O)=O + FCC=Cc1c[c]ccc1 | 348.2 |
| C-C | CS(=O)(=O)c1c[c]ccc1 + [CH]=CCF | 492.6 |
| C-C | [CH]=Cc1cccc(S(C)(=O)=O)c1 + [CH2]F | 428.4 |
| C-F | [CH2]C=Cc1cccc(S(C)(=O)=O)c1 + [F] (fluorine atom) | 388.2 |
| C-H | [CH2]S(=O)(=O)c1cccc(C=CCF)c1 + [H] (hydrogen atom) | 436.4 |
| C-H | CS(=O)(=O)c1[c]ccc(C=CCF)c1 + [H] (hydrogen atom) | 480.2 |
| C-H | CS(=O)(=O)c1c[c]cc(C=CCF)c1 + [H] (hydrogen atom) | 473.6 |
| C-H | CS(=O)(=O)c1cc[c]c(C=CCF)c1 + [H] (hydrogen atom) | 472.4 |
| C-H | CS(=O)(=O)c1cccc([C]=CCF)c1 + [H] (hydrogen atom) | 440.0 |
| C-H | CS(=O)(=O)c1cccc(C=[C]CF)c1 + [H] (hydrogen atom) | 461.5 |
| C-H | CS(=O)(=O)c1cccc(C=C[CH]F)c1 + [H] (hydrogen atom) | 334.2 |
| C-H | CS(=O)(=O)c1[c]c(C=CCF)ccc1 + [H] (hydrogen atom) | 475.7 |